## Calculated conformers (isolated molecules, atoms numbered as in the SMILES, hydrogens last, ±0.004 eV)

### CO[C@@H]1C[C@@H](S(C)(=O)=O)CO1

| conformer | shape | relative energy (eV) |
| --- | --- | --- |
| 1 | C1-O2-C3-C4 -179°; C4-C5-S6-C7 61° | 0.000 |
| 2 | C1-O2-C3-C4 180°; C4-C5-S6-C7 -66° | 0.014 |
| 3 | C1-O2-C3-C4 -180°; C4-C5-S6-C7 -179° | 0.028 |

### CO[C@@H]1C[C@@H](c2ccccc2)CO1

| conformer | shape | relative energy (eV) |
| --- | --- | --- |
| 1 | C1-O2-C3-C4 178°; C4-C5-C6-C7 63° | 0.000 |
| 2 | C1-O2-C3-C4 -179°; C4-C5-C6-C7 -112° | 0.004 |
| 3 | C1-O2-C3-C4 -179°; C4-C5-C6-C7 163° | 0.039 |
| 4 | C1-O2-C3-C4 59°; C4-C5-C6-C7 57° | 0.137 |
| 5 | C1-O2-C3-C4 -85°; C4-C5-C6-C7 59° | 0.139 |

### CO[C@@H]1C[C@H](c2ccccc2)CO1

| conformer | shape | relative energy (eV) |
| --- | --- | --- |
| 1 | C1-O2-C3-C4 179°; C4-C5-C6-C7 128° | 0.000 |
| 2 | C1-O2-C3-C4 -180°; C4-C5-C6-C7 -51° | 0.000 |
| 3 | C1-O2-C3-C4 -178°; C4-C5-C6-C7 4° | 0.084 |
| 4 | C1-O2-C3-C4 -179°; C4-C5-C6-C7 -86° | 0.111 |
| 5 | C1-O2-C3-C4 -81°; C4-C5-C6-C7 124° | 0.148 |

### CO[C@@H]1CO[C@@H](Br)C1

| conformer | shape | relative energy (eV) |
| --- | --- | --- |
| 1 | C1-O2-C3-C4 -174° | 0.000 |
| 2 | C1-O2-C3-C4 -77° | 0.006 |
| 3 | C1-O2-C3-C4 53° | 0.083 |

### CO[C@@H]1CO[C@@H](C#N)C1

| conformer | shape | relative energy (eV) |
| --- | --- | --- |
| 1 | C1-O2-C3-C4 -79° | 0.000 |
| 2 | C1-O2-C3-C4 -173° | 0.004 |
| 3 | C1-O2-C3-C4 -79° | 0.005 |
| 4 | C1-O2-C3-C4 -169° | 0.013 |
| 5 | C1-O2-C3-C4 53° | 0.066 |

### CO[C@@H]1CO[C@@H](C(=O)O)C1

| conformer | shape | relative energy (eV) |
| --- | --- | --- |
| 1 | C1-O2-C3-C4 -170°; O5-C6-C7-O8 -175°; C6-C7-O9-H18 -3°; hydrogen bond O9-H···O5 1.91 Å | 0.000 |
| 2 | C1-O2-C3-C4 -79°; O5-C6-C7-O8 -177°; C6-C7-O9-H18 -3°; hydrogen bond O9-H···O5 1.90 Å | 0.007 |
| 3 | C1-O2-C3-C4 -174°; O5-C6-C7-O8 173°; C6-C7-O9-H18 2°; hydrogen bond O9-H···O5 1.90 Å | 0.028 |
| 4 | C1-O2-C3-C4 -74°; O5-C6-C7-O8 174°; C6-C7-O9-H18 1°; hydrogen bond O9-H···O5 1.89 Å | 0.055 |
| 5 | C1-O2-C3-C4 -76°; O5-C6-C7-O8 -142°; C6-C7-O9-H18 178° | 0.079 |